# Computed vibrations of O=C(O)/C=C/[C@H](O)c1ccncc1, C9H9NO3 (isolated molecules, harmonic)

Frequencies (harmonic, cm-1): 19, 36, 55, 141, 147, 158, 235, 258, 290, 300, 358, 382, 475, 565, 588, 598, 638, 672, 696, 745, 766, 836, 838, 888, 904, 946, 980, 987, 1006, 1008, 1015, 1089, 1102, 1132, 1167, 1216, 1228, 1242, 1251, 1284, 1310, 1331, 1380, 1396, 1415, 1446, 1529, 1615, 1645, 1714, 1801, 2996, 3172, 3177, 3178, 3189, 3201, 3231, 3774, 3841
Zero-point energy: 106.6 kcal/mol
Entropy at 298.15 K (vibrations below 60 cm^-1 counted as 60): 454.6 J/(mol K)
Rotational constants (GHz): 1.695, 0.367, 0.349